# Vibrations (calculated, gas phase, harmonic)

## ON(CN[C@@H]1C[C@H]2CCS[C@H]2C1)c1ccns1, C11H17N3OS2

Frequencies (harmonic, cm-1): 4, 38, 55, 68, 74, 103, 163, 191, 209, 232, 264, 315, 329, 342, 377, 388, 429, 447, 452, 503, 530, 552, 591, 615, 634, 656, 682, 703, 730, 753, 760, 802, 818, 836, 866, 886, 904, 912, 922, 950, 967, 999, 1012, 1016, 1056, 1064, 1076, 1084, 1106, 1129, 1135, 1180, 1193, 1196, 1220, 1226, 1262, 1269, 1282, 1298, 1305, 1313, 1327, 1328, 1343, 1346, 1360, 1368, 1378, 1412, 1414, 1471, 1481, 1484, 1486, 1494, 1503, 1528, 1562, 3013, 3035, 3041, 3054, 3057, 3061, 3066, 3091, 3096, 3111, 3114, 3120, 3124, 3197, 3256, 3552, 3799
Zero-point energy: 739 kJ/mol
Entropy at 298.15 K (vibrations below 60 cm^-1 counted as 60): 532.4 J/(mol K)
Rotational constants (GHz): 0.579, 0.318, 0.256

## ON(CSc1ncnc2nonc12)c1ccccc1, C11H9N5O2S

Frequencies (harmonic, cm-1): 19, 29, 60, 69, 93, 138, 180, 184, 223, 241, 262, 294, 296, 375, 408, 416, 422, 504, 522, 552, 572, 595, 598, 621, 626, 636, 675, 688, 708, 757, 789, 810, 849, 854, 890, 901, 913, 932, 980, 987, 994, 1006, 1010, 1018, 1046, 1074, 1086, 1108, 1146, 1173, 1187, 1219, 1288, 1311, 1326, 1335, 1349, 1372, 1397, 1415, 1446, 1454, 1487, 1527, 1539, 1550, 1626, 1636, 1647, 3099, 3173, 3182, 3190, 3198, 3200, 3209, 3227, 3818
Zero-point energy: 525 kJ/mol
Entropy at 298.15 K (vibrations below 60 cm^-1 counted as 60): 522.5 J/(mol K)
Rotational constants (GHz): 0.563, 0.308, 0.253